Calculated geometry (gas phase, Å, at the energy minimum)

37
C11H13BrF3N5O2S2
C 3.935 -2.211 2.243
H 3.752 -2.863 3.082
C -1.579 1.726 -2.217
H -2.093 2.138 2.017
C -2.632 1.418 0.019
N 4.931 -2.459 1.419
F -1.751 3.052 -2.210
C -1.360 1.218 -0.808
Br -4.012 0.629 2.403
C 0.678 -0.268 -0.798
C 1.178 -1.656 -0.689
C -1.442 -1.187 -1.768
N 3.138 -1.128 2.028
S 4.922 -1.304 0.257
H -1.181 -2.218 -1.531
F -0.530 1.471 -3.012
F -2.659 1.199 -2.806
H -2.527 -1.114 -1.794
C -1.317 -0.797 0.677
N 1.573 -2.738 -0.577
H -2.325 -1.218 0.592
S 2.828 0.928 0.291
H 0.986 0.115 -1.770
H -1.059 -0.958 -2.760
N 1.249 0.595 0.226
H -3.388 0.703 -0.302
O 3.304 1.021 -1.049
H -1.208 -0.065 2.613
H -0.657 -1.606 0.990
H -3.046 2.413 -0.128
C -0.871 -0.254 -0.700
N -1.266 0.274 1.663
C 3.581 -0.526 0.955
H 0.757 0.620 1.115
C -2.320 1.214 1.497
H -0.581 1.870 -0.411
O 2.989 1.966 1.244
SMILES: C[C@]1([C@H](C#N)NS(=O)(=O)c2ncns2)CN[C@H](Br)C[C@@H]1C(F)(F)F

43
C15H26N2
H -1.421 -1.047 -3.706
H 0.877 0.986 2.428
H 4.279 0.836 4.320
C 0.681 -0.590 -1.903
C 3.337 0.730 3.788
H -0.150 -0.371 2.900
H 1.176 0.381 -1.910
C 0.769 -0.108 2.371
N 0.179 2.660 0.042
C -0.116 1.543 0.113
C -0.646 -0.551 -1.141
H -2.741 1.276 -0.295
H -1.319 0.004 0.833
N 0.647 -0.579 0.995
H 1.423 0.353 4.939
H -1.603 2.456 -2.299
H 1.354 -1.319 -1.452
C 1.951 -0.765 3.050
H -3.740 0.985 -1.704
C -1.735 0.229 -1.925
H 0.528 -0.894 -2.938
C -0.403 0.092 0.246
C 2.248 -0.152 4.439
H 2.963 1.721 3.540
H 4.099 -0.971 2.625
H 3.355 0.248 1.579
H 1.831 -1.847 3.011
H -0.290 1.518 -3.013
H -2.071 -2.022 -0.382
H -3.384 -0.346 -0.614
C -1.343 1.498 -2.743
C -2.192 -0.420 -3.262
C -1.121 -1.989 -0.914
H -3.124 -0.983 -3.230
C -2.964 0.548 -1.076
H -3.209 1.423 -3.910
C 3.318 -0.215 2.566
H -1.252 -2.494 -1.870
H -0.388 -2.538 -0.328
H 2.676 -0.887 5.119
H 1.533 -0.444 0.524
C -2.215 0.982 -3.908
H -1.797 1.065 -4.908
SMILES: CC1(C(C)(C)[C@H](C#N)NCC2CCC2)CCC1

38
C12H21NO3S
H 1.358 -2.991 0.933
H 1.182 -2.809 2.687
C -0.091 -0.740 0.209
H -0.477 -3.550 -0.308
H -2.112 1.035 0.925
H -1.185 2.530 0.745
H 2.600 -0.927 0.892
C 1.955 -0.473 1.653
C 1.248 1.365 0.106
O 0.836 2.534 -2.657
H -2.386 1.421 -2.770
O -0.510 -3.316 1.732
H -2.635 0.200 -1.524
H 2.915 1.444 1.445
C -0.179 0.790 -0.060
O -0.700 3.425 -1.430
H -0.067 -0.717 2.364
H 0.531 -1.189 -0.572
H -0.575 -0.878 -2.425
C -0.088 0.086 -2.560
C -0.664 1.063 -1.546
H -0.298 0.439 -3.567
N -0.134 2.458 -1.919
C -1.148 -3.220 0.493
C -1.113 1.464 0.950
C 0.709 -2.599 1.729
H -0.734 1.338 1.961
C -2.175 1.161 -1.733
C 1.907 1.028 1.437
H 1.369 1.502 2.259
C 0.564 -1.091 1.554
H -2.613 1.921 -1.095
S -1.727 -1.550 0.118
H 1.883 0.993 -0.702
H 1.207 2.450 0.002
H 0.988 -0.029 -2.465
H -2.030 -3.854 0.517
H 2.392 -0.713 2.624
SMILES: CC(C)([N+](=O)[O-])[C@]1(C)CCC[C@@H]2COCS[C@H]21

35
C13H13N5O3S
C -3.097 -0.789 -1.137
H 4.860 1.999 2.196
H -0.493 -2.760 -2.320
H -2.127 -3.357 -1.963
N 0.837 2.522 0.110
H -0.812 1.441 -2.469
O -0.944 0.548 1.383
N 1.159 3.711 -0.296
C 2.978 2.388 1.207
H 0.255 -2.140 1.658
H -1.880 -2.078 -3.179
N 3.299 3.639 0.792
H 0.848 -1.733 0.052
C -1.276 -1.959 0.194
O -3.140 -3.184 0.280
C 0.044 -1.551 0.765
H 4.175 -0.316 2.837
C 3.890 1.600 1.942
C -1.541 -2.479 -2.226
H -3.323 -0.374 -0.157
H -3.850 -1.522 -1.405
C 1.723 1.846 0.891
C 0.055 -0.091 1.153
H -3.500 -3.799 0.922
O -0.756 -0.351 -1.494
N 2.290 -0.206 1.992
C 3.507 0.334 2.290
H 2.552 5.233 -0.265
C -1.395 0.893 -1.734
C -1.685 -1.400 -1.161
C 2.368 4.228 0.087
H -1.470 1.465 -0.810
N -1.926 -2.813 0.887
C 1.418 0.528 1.345
S -3.040 0.525 -2.371
SMILES: C[C@]1(/C(CC(=O)c2nccc3ncnnc23)=N\O)CSCO1

48
C17H26Cl2N2O
H 0.777 -2.996 1.009
C 0.036 -1.845 -1.626
Cl -5.193 1.570 -0.079
H -1.465 -2.418 0.432
H -0.032 0.655 -1.004
N -4.144 2.891 2.801
C 0.680 0.204 -0.304
N -2.087 3.160 1.575
H -4.609 2.027 3.041
C -2.511 2.329 -0.430
H -4.856 3.601 2.699
C 0.517 -3.285 -1.781
H 2.920 1.643 -2.133
C -0.108 3.217 0.042
H 0.025 -3.933 -1.051
C -3.673 2.225 0.379
C 0.584 0.956 1.027
O 2.098 1.608 -1.640
H 0.084 4.290 0.133
H 3.623 -4.521 -0.641
H -1.026 -1.770 -1.867
H 2.274 -0.449 -1.628
H 0.283 -3.679 -2.769
H 0.793 2.860 1.970
C 2.008 -3.321 -1.544
H -0.939 -1.246 1.633
C -1.538 2.921 0.342
H -1.799 -0.698 0.189
C 2.619 -4.162 -0.474
H -0.417 0.825 1.439
H 3.355 -2.091 -0.309
C 0.263 -1.288 -0.195
C 2.060 0.366 -0.936
Cl 2.971 -3.004 -2.991
H 1.879 2.648 0.612
H 1.280 0.510 1.744
H 2.830 0.352 -0.154
H -1.615 3.554 2.369
C 1.305 -2.143 0.576
C -1.063 -1.412 0.563
H 0.561 -1.237 -2.366
C 0.862 2.457 0.955
H 1.692 -1.575 1.423
C -3.393 2.742 1.619
H -2.408 2.015 -1.454
H 1.964 -4.834 0.064
C 2.444 -2.671 -0.269
H 0.086 2.952 -0.995
SMILES: C[C@]1([C@H](CO)CCCc2cc(Cl)c(N)[nH]2)CC[C@]2(Cl)C[C@@H]2C1

48
C17H26Cl2N2O
N 1.926 -0.961 -2.431
H -0.182 3.252 2.197
Cl 4.425 1.218 -0.434
H 1.402 -1.825 -2.423
H -2.014 -0.364 -3.088
C 3.011 -0.808 -1.612
C -3.134 1.843 2.711
H 0.034 0.034 -4.329
H -2.860 1.625 3.735
C -0.011 0.349 -3.283
H 1.648 -0.972 1.749
C -0.413 -2.297 -0.119
C -2.040 2.259 1.786
C -0.265 -0.760 -0.104
H 1.924 2.283 -2.030
O 0.625 -2.969 -0.834
C 2.101 1.221 -2.035
C 0.168 1.334 1.235
C -1.281 -0.141 -1.080
H -0.475 -2.702 0.891
H -2.275 -0.491 -0.788
C 3.165 0.532 -1.379
C -1.069 -0.497 -2.557
C -1.719 -0.243 1.960
C -0.313 -0.140 1.316
C -0.588 2.242 2.199
H -1.331 -2.582 -0.630
H -2.179 -1.196 1.687
H 0.817 -0.301 3.152
Cl -2.418 3.472 0.558
C 0.674 -0.874 2.233
H 1.469 -2.794 -0.401
H -0.822 -1.558 -2.653
H -1.305 0.947 -0.986
C -2.650 0.903 1.624
H 0.743 -0.537 -0.458
H -0.320 1.395 -3.279
H -1.592 -0.276 3.045
H -4.100 2.302 2.573
H 1.241 1.366 1.432
H -3.324 0.777 0.789
N 3.656 -1.930 -1.067
H 4.374 -1.630 -0.420
H 4.091 -2.504 -1.778
H 0.036 1.731 0.229
H 0.328 -1.865 2.523
C 1.334 0.267 -2.651
H -0.513 1.866 3.222
SMILES: C[C@]1([C@@H](CO)CCCc2cc(Cl)c(N)[nH]2)CC[C@]2(Cl)C[C@@H]2C1